Vibrations, calculated (isolated molecules, harmonic)

CS(=O)(=O)/C=C/OC(F)(F)F, C4H5F3O3S:

Frequencies (harmonic, cm-1): 27, 52, 88, 101, 204, 214, 234, 252, 326, 342, 409, 444, 479, 515, 531, 626, 635, 690, 772, 815, 842, 921, 959, 978, 986, 1171, 1190, 1211, 1234, 1281, 1326, 1353, 1356, 1385, 1462, 1462, 1707, 3062, 3166, 3179, 3214, 3222
Zero-point energy: 63.5 kcal/mol
Entropy at 298.15 K (vibrations below 60 cm^-1 counted as 60): 439.7 J/(mol K)
Rotational constants (GHz): 2.535, 0.391, 0.391

CS(=O)(=O)/C=C\OC(F)(F)F, C4H5F3O3S:

Frequencies (harmonic, cm-1): 22, 39, 84, 96, 189, 210, 230, 258, 341, 403, 438, 442, 481, 539, 574, 616, 625, 706, 726, 761, 824, 936, 940, 980, 982, 1095, 1176, 1227, 1250, 1268, 1331, 1353, 1389, 1405, 1460, 1466, 1699, 3063, 3168, 3183, 3210, 3238
Zero-point energy: 63.5 kcal/mol
Entropy at 298.15 K (vibrations below 60 cm^-1 counted as 60): 438.3 J/(mol K)
Rotational constants (GHz): 2.271, 0.480, 0.469

COc1ccc(C[C@H](C)OC(=O)CC=O)cc1, C13H16O4:

Frequencies (harmonic, cm-1): 23, 31, 35, 49, 66, 93, 102, 126, 163, 178, 200, 226, 253, 262, 289, 334, 363, 391, 424, 431, 451, 478, 530, 542, 570, 644, 648, 728, 734, 775, 822, 840, 854, 858, 871, 893, 904, 934, 950, 984, 1011, 1032, 1042, 1082, 1090, 1097, 1134, 1176, 1183, 1195, 1196, 1213, 1235, 1249, 1288, 1296, 1330, 1337, 1345, 1353, 1384, 1400, 1419, 1424, 1454, 1456, 1479, 1486, 1498, 1506, 1507, 1518, 1555, 1630, 1666, 1779, 1803, 2947, 3020, 3046, 3050, 3065, 3086, 3087, 3107, 3121, 3129, 3136, 3157, 3170, 3172, 3204, 3219
Zero-point energy: 169.6 kcal/mol
Entropy at 298.15 K (vibrations below 60 cm^-1 counted as 60): 560.3 J/(mol K)
Rotational constants (GHz): 1.302, 0.175, 0.173

CC[C@H]1COC(=O)C1, C6H10O2:

Frequencies (harmonic, cm-1): 99, 102, 172, 202, 250, 375, 404, 498, 547, 610, 695, 789, 847, 888, 913, 968, 1009, 1042, 1081, 1097, 1140, 1180, 1196, 1211, 1259, 1281, 1314, 1322, 1375, 1394, 1419, 1422, 1472, 1496, 1510, 1514, 1530, 1852, 3023, 3033, 3039, 3041, 3049, 3066, 3112, 3122, 3131, 3148
Zero-point energy: 97.5 kcal/mol
Entropy at 298.15 K (vibrations below 60 cm^-1 counted as 60): 364.4 J/(mol K)
Rotational constants (GHz): 4.626, 1.280, 1.050

COC(=O)c1ncc(/N=N/c2c[nH]cn2)c(C(C)=O)c1CCO, C14H15N5O4:

Frequencies (harmonic, cm-1): 11, 34, 42, 49, 57, 80, 86, 97, 115, 127, 132, 137, 159, 170, 186, 192, 218, 239, 257, 305, 334, 342, 355, 367, 414, 444, 474, 500, 540, 544, 551, 570, 592, 612, 655, 665, 671, 687, 711, 775, 782, 790, 831, 850, 855, 883, 886, 941, 948, 960, 987, 994, 1000, 1035, 1053, 1084, 1096, 1119, 1120, 1132, 1184, 1187, 1213, 1232, 1248, 1263, 1265, 1279, 1288, 1339, 1348, 1360, 1371, 1386, 1392, 1437, 1450, 1462, 1469, 1478, 1482, 1487, 1498, 1502, 1506, 1517, 1527, 1545, 1580, 1604, 1618, 1750, 1760, 3013, 3043, 3068, 3071, 3084, 3123, 3133, 3151, 3156, 3187, 3210, 3262, 3291, 3675, 3725
Zero-point energy: 183.1 kcal/mol
Entropy at 298.15 K (vibrations below 60 cm^-1 counted as 60): 651.3 J/(mol K)
Rotational constants (GHz): 0.493, 0.133, 0.111